Conformers (computed, isolated molecules, atoms numbered as in the SMILES, hydrogens last, ±0.004 eV)

O=C1N[C@@H]([N+](=O)[O-])[C@@H]1c1ccc(C(F)(F)F)cc1

conformer	shape	relative energy (eV)
1	N3-C4-N5-O6 179°; C4-C8-C9-C10 -124°; C11-C12-C13-F14 -33°	0.000
2	N3-C4-N5-O6 -3°; C4-C8-C9-C10 55°; C11-C12-C13-F14 88°	0.000
3	N3-C4-N5-O6 -180°; C4-C8-C9-C10 -129°; C11-C12-C13-F14 70°	0.001

O=C1N[C@@H]([N+](=O)[O-])[C@H]1c1ccc(C(F)(F)F)cc1

conformer	shape	relative energy (eV)
1	N3-C4-N5-O6 -172°; C4-C8-C9-C10 81°; C11-C12-C13-F14 83°	0.000
2	N3-C4-N5-O6 12°; C4-C8-C9-C10 -92°; C11-C12-C13-F14 -30°	0.001

O=[N+]([O-])c1ccc(-c2ccnc(O)c2)cc1

conformer	shape	relative energy (eV)
1	O1-N2-C4-C5 0°; C6-C7-C8-C9 -142°; N11-C12-O13-H21 0°	0.000
2	O1-N2-C4-C5 0°; C6-C7-C8-C9 -39°; N11-C12-O13-H21 -179°	0.223

CC(=O)NCC(=O)C(=O)CO

conformer	shape	relative energy (eV)
1	C1-C2-N4-C5 -176°; C2-N4-C5-C6 40°; N4-C5-C6-O7 -151°; C5-C6-C8-O9 31°; C6-C8-C10-O11 -178°; hydrogen bond O11-H···O9 2.07 Å	0.000
2	C1-C2-N4-C5 176°; C2-N4-C5-C6 -171°; N4-C5-C6-O7 0°; C5-C6-C8-O9 2°; C6-C8-C10-O11 -180°; hydrogen bond O11-H···O9 2.08 Å	0.021
3	C1-C2-N4-C5 172°; C2-N4-C5-C6 -64°; N4-C5-C6-O7 -21°; C5-C6-C8-O9 14°; C6-C8-C10-O11 -178°; hydrogen bond O11-H···O9 2.08 Å	0.034
4	C1-C2-N4-C5 -171°; C2-N4-C5-C6 72°; N4-C5-C6-O7 8°; C5-C6-C8-O9 4°; C6-C8-C10-O11 51°; hydrogen bond O11-H···O7 2.14 Å	0.126
5	C1-C2-N4-C5 171°; C2-N4-C5-C6 -71°; N4-C5-C6-O7 -10°; C5-C6-C8-O9 15°; C6-C8-C10-O11 46°; hydrogen bond O11-H···O7 2.17 Å	0.135

CP(C)/C=C/OCc1ccc(N)cc1

conformer	shape	relative energy (eV)
1	C1-P2-C4-C5 -131°; C4-C5-O6-C7 -1°; C5-O6-C7-C8 73°; O6-C7-C8-C9 -140°; C10-C11-N12-H27 26°	0.000
2	C1-P2-C4-C5 132°; C4-C5-O6-C7 0°; C5-O6-C7-C8 -71°; O6-C7-C8-C9 146°; C10-C11-N12-H27 -156°	0.000
3	C1-P2-C4-C5 129°; C4-C5-O6-C7 0°; C5-O6-C7-C8 71°; O6-C7-C8-C9 34°; C10-C11-N12-H27 156°	0.002
4	C1-P2-C4-C5 131°; C4-C5-O6-C7 -176°; C5-O6-C7-C8 68°; O6-C7-C8-C9 -128°; C10-C11-N12-H27 -157°	0.064

Cc1ccc(C2=C[C@@H]2CCl)cc1

conformer	shape	relative energy (eV)
1	C4-C5-C6-C7 178°; C7-C8-C9-Cl10 -151°	0.000
2	C4-C5-C6-C7 -179°; C7-C8-C9-Cl10 83°	0.030
3	C4-C5-C6-C7 -179°; C7-C8-C9-Cl10 -32°	0.072